**Electron affinities of radicals (calculated, gas phase, 298.15 K, ±0.6 kcal/mol)**

radical: anion; electron affinity (kcal/mol)
[CH2]C(=O)OC=C(c1ccco1)C1CC1: [CH2-]C(=O)OC=C(c1ccco1)C1CC1; 54.9
[C]#Cc1cncc(C#C)c1: [C-]#Cc1cncc(C#C)c1; 82.1
[CH2]C(=O)Nc1cc(F)ccn1: [CH2-]C(=O)Nc1cc(F)ccn1; 50.3
CC(=O)[N]c1cc(F)ccn1: CC(=O)[N-]c1cc(F)ccn1; 72.8
CSC[N]C(=O)c1cccc(OC(C)=O)c1: CSC[N-]C(=O)c1cccc(OC(C)=O)c1; 76.0
[CH2]C(=O)Oc1cccc(C(=O)NCSC)c1: [CH2-]C(=O)Oc1cccc(C(=O)NCSC)c1; 57.7